Conformers (calculated, gas phase, atoms numbered as in the SMILES, hydrogens last, ±0.1 kcal/mol)

**COC(=O)c1ccc(F)nc1[N+](=O)[O-]**

conformer: shape | ΔE (kcal/mol)
- 1: C1-O2-C3-O4 1°; O2-C3-C5-C6 -173°; N10-C11-N12-O13 83° | 0.00
- 2: C1-O2-C3-O4 0°; O2-C3-C5-C6 1°; N10-C11-N12-O13 88° | 0.98

**C1CC[C@@H]2CCCC[C@@H]2CNC1**

- 1: C3 on C4 equatorial; C10 on C9 axial | 0.00
- 2: differs in other angles | 3.00
- 3: differs in other angles | 3.52
- 4: differs in other angles | 4.20
- 5: differs in other angles | 4.53

**C1CC[C@@H]2CCCC[C@H]2CNC1**

- 1: C3 on C4 equatorial; C10 on C9 equatorial | 0.00
- 2: C3 on C4 equatorial; C10 on C9 equatorial | 1.30

**CC(C)(C)CNS(=O)(=O)c1cccc(CO)c1**

- 1: C1-C2-C5-N6 -57°; C2-C5-N6-S7 -151°; C5-N6-S7-O8 -176°; N6-S7-C10-C11 94°; C13-C14-C15-O16 53° | 0.00
- 2: C1-C2-C5-N6 177°; C2-C5-N6-S7 154°; C5-N6-S7-O8 -53°; N6-S7-C10-C11 90°; C13-C14-C15-O16 157° | 0.10
- 3: C1-C2-C5-N6 -63°; C2-C5-N6-S7 157°; C5-N6-S7-O8 -54°; N6-S7-C10-C11 -96°; C13-C14-C15-O16 121° | 0.37
- 4: C1-C2-C5-N6 -64°; C2-C5-N6-S7 154°; C5-N6-S7-O8 -51°; N6-S7-C10-C11 95°; C13-C14-C15-O16 -149° | 0.57
- 5: C1-C2-C5-N6 -61°; C2-C5-N6-S7 148°; C5-N6-S7-O8 34°; N6-S7-C10-C11 110°; C13-C14-C15-O16 -45° | 0.59

**COC(=O)NN[C@@H]1S[C@@H](/C=C(/C)n2cccc2C(C)(C)C)C[C@@H]1Cl**

- 1: C1-O2-C3-O4 0°; O2-C3-N5-N6 -174°; C3-N5-N6-C7 -78°; N5-N6-C7-S8 -66°; S8-C9-C10-C11 -120° | 0.00
- 2: C1-O2-C3-O4 1°; O2-C3-N5-N6 -171°; C3-N5-N6-C7 64°; N5-N6-C7-S8 -151°; S8-C9-C10-C11 166° | 1.52
- 3: C1-O2-C3-O4 -1°; O2-C3-N5-N6 168°; C3-N5-N6-C7 87°; N5-N6-C7-S8 -172°; S8-C9-C10-C11 -122° | 2.08
- 4: C1-O2-C3-O4 -1°; O2-C3-N5-N6 165°; C3-N5-N6-C7 115°; N5-N6-C7-S8 -61°; S8-C9-C10-C11 92° | 3.20
- 5: C1-O2-C3-O4 1°; O2-C3-N5-N6 -171°; C3-N5-N6-C7 91°; N5-N6-C7-S8 -161°; S8-C9-C10-C11 -123° | 4.86

**COC(=O)NN[C@@H]1S[C@@H](/C=C(/C)n2cccc2C(C)(C)C)C[C@H]1Cl**

- 1: C1-O2-C3-O4 -1°; O2-C3-N5-N6 169°; C3-N5-N6-C7 83°; N5-N6-C7-S8 -163°; S8-C9-C10-C11 -105° | 0.00
- 2: C1-O2-C3-O4 1°; O2-C3-N5-N6 -165°; C3-N5-N6-C7 -102°; N5-N6-C7-S8 177°; S8-C9-C10-C11 -109° | 1.30
- 3: C1-O2-C3-O4 -1°; O2-C3-N5-N6 -169°; C3-N5-N6-C7 97°; N5-N6-C7-S8 41°; S8-C9-C10-C11 -127° | 1.44
- 4: C1-O2-C3-O4 0°; O2-C3-N5-N6 -173°; C3-N5-N6-C7 -82°; N5-N6-C7-S8 -63°; S8-C9-C10-C11 -123° | 2.53
- 5: C1-O2-C3-O4 1°; O2-C3-N5-N6 -171°; C3-N5-N6-C7 65°; N5-N6-C7-S8 -140°; S8-C9-C10-C11 -111° | 3.03